## Reaction enthalpies from bond strengths, computed (gas phase, 298.15 K, bond dissociation enthalpies in kJ/mol, ±2 kJ/mol)

COC(=O)CN=CCS(C)(=O)=O + O (water) -> COC(=O)CN=CO + CS(C)(=O)=O (dimethyl sulfone): ΔH 6.9 kJ/mol
  broken: C-C in COC(=O)CN=CCS(C)(=O)=O 401.0, O-H in O (water) 496.4
  formed: C-O in COC(=O)CN=CO 452.8, C-H in CS(C)(=O)=O (dimethyl sulfone) 437.7

C#CCC(O)C=CC=O + N (ammonia) -> C#CN (aminoacetylene) + CC(O)C=CC=O: ΔH 43.6 kJ/mol
  broken: C-C in C#CCC(O)C=CC=O 530.4, N-H in N (ammonia) 448.6
  formed: C-N in C#CN (aminoacetylene) 505.5, C-H in CC(O)C=CC=O 429.9